## Geometry (calculated, gas phase, Å, at the energy minimum)

29
C9H17FOS
H 0.1009 -3.9607 1.8528
C 0.4283 0.7017 -2.3443
H -1.7775 2.2253 -1.9783
H 1.4736 -0.2408 2.6776
H -1.3466 -3.3379 1.0528
H -2.1120 0.6505 -1.2681
O -0.1575 -1.4691 2.4510
C 0.2656 -1.9321 1.1736
H 1.3653 -1.9397 1.1630
H 0.1013 0.0174 3.7882
C -0.2575 -3.3420 1.0330
H 0.3202 3.1539 0.0703
H 0.2937 1.4161 -3.1574
H 1.4040 0.3631 0.1931
H -0.1349 -0.1944 -2.5980
C -1.5648 1.5809 -1.1242
H -1.3114 -1.0274 0.0441
H 0.1219 -1.4768 -0.8913
C 0.3111 0.3980 0.1500
H 0.3932 3.3144 -1.7032
S -0.2508 1.1199 1.7297
C 0.3824 -0.2186 2.7659
H 0.0740 -3.7783 0.0917
H -1.9503 2.0614 -0.2258
F 2.0025 2.5120 -0.8114
C -0.0624 1.3179 -1.0325
H 1.4862 0.4478 -2.2908
C -0.2197 -1.0287 0.0443
C 0.6213 2.6663 -0.8558
SMILES: C[C@H]1C[C@@H](C(C)(C)CF)SCO1